# Acidities of OCc1cc(O)ccn1 (calculated, gas phase, 298.15 K, machine-learned potential, ±0.02 eV)

ion formed: atom | deprotonation enthalpy (eV)
[O-]c1ccnc(CO)c1: O | 14.476
[O-]Cc1cc(O)ccn1: O | 15.935